Calculated conformers of CN(C)c1cccnc1C(C)(C)C (gas phase, atoms numbered as in the SMILES, hydrogens last, ±0.4 kJ/mol)

{"conformer": "1", "shape": "C1-N2-C4-C5 -62°; N8-C9-C10-C11 0°", "relative_energy_kj_per_mol": 0.00}
{"conformer": "2", "shape": "C1-N2-C4-C5 -31°; N8-C9-C10-C11 -71°", "relative_energy_kj_per_mol": 10.20}